Enthalpies of isomers (calculated, gas phase, 298.15 K, ±0.18 kcal/mol)

**C3H8NP**

isomer: ΔH relative to the lowest isomer listed (kcal/mol)
- NC/C=C/P: 0.0
- NC/C=C\P: 0.8

**C9H14O2S**

- C=C[C@H](O/C=C\CC(C)=O)SC: 0.0
- C=C[C@H](O/C=C/CC(C)=O)SC: 2.0